Conformers (calculated, gas phase, atoms numbered as in the SMILES, hydrogens last, ±0.004 eV):

C[C@@H]1C[C@H](NN)CC[C@@H]1CNC(=O)CC#C[C@H]1CC[C@@H](P(C)C)C1:

| conformer | shape | energy above the lowest (eV) |
| --- | --- | --- |
| 1 | C3-C4-N5-N6 176°; C4-N5-N6-H33 -154°; C8-C9-C10-N11 58°; C9-C10-N11-C12 -105°; C10-N11-C12-O13 -2°; C1 on C2 equatorial; N5 on C4 equatorial; C10 on C9 axial | 0.000 |
| 2 | C3-C4-N5-N6 71°; C4-N5-N6-H33 -155°; C8-C9-C10-N11 152°; C9-C10-N11-C12 -86°; C10-N11-C12-O13 -7°; C1 on C2 equatorial; N5 on C4 equatorial; C10 on C9 axial | 0.026 |
| 3 | C3-C4-N5-N6 169°; C4-N5-N6-H33 -154°; C8-C9-C10-N11 -47°; C9-C10-N11-C12 99°; C10-N11-C12-O13 14°; C1 on C2 axial; N5 on C4 axial; C10 on C9 equatorial | 0.126 |
| 4 | C3-C4-N5-N6 -63°; C4-N5-N6-H33 -93°; C8-C9-C10-N11 60°; C9-C10-N11-C12 -131°; C10-N11-C12-O13 -172°; C1 on C2 equatorial; N5 on C4 equatorial; C10 on C9 axial | 0.204 |
| 5 | C3-C4-N5-N6 -63°; C4-N5-N6-H33 -86°; C8-C9-C10-N11 60°; C9-C10-N11-C12 84°; C10-N11-C12-O13 6° | 0.292 |

C[C@@H]1C[C@H](NN)CC[C@@H]1CNC(=O)CC#C[C@H]1CC[C@H](P(C)C)C1:

| conformer | shape | energy above the lowest (eV) |
| --- | --- | --- |
| 1 | C3-C4-N5-N6 72°; C4-N5-N6-H33 87°; C8-C9-C10-N11 63°; C9-C10-N11-C12 -103°; C10-N11-C12-O13 -2°; C1 on C2 equatorial; N5 on C4 equatorial; C10 on C9 axial | 0.000 |
| 2 | C3-C4-N5-N6 164°; C4-N5-N6-H33 -85°; C8-C9-C10-N11 178°; C9-C10-N11-C12 125°; C10-N11-C12-O13 9°; C1 on C2 axial; N5 on C4 axial; C10 on C9 equatorial | 0.053 |
| 3 | C3-C4-N5-N6 67°; C4-N5-N6-H33 -88°; C8-C9-C10-N11 66°; C9-C10-N11-C12 83°; C10-N11-C12-O13 5°; C1 on C2 axial; N5 on C4 axial; C10 on C9 equatorial | 0.062 |
| 4 | C3-C4-N5-N6 72°; C4-N5-N6-H33 88°; C8-C9-C10-N11 61°; C9-C10-N11-C12 -105°; C10-N11-C12-O13 -4°; C1 on C2 equatorial; N5 on C4 equatorial; C10 on C9 axial | 0.117 |
| 5 | C3-C4-N5-N6 176°; C4-N5-N6-H33 -85°; C8-C9-C10-N11 154°; C9-C10-N11-C12 165°; C10-N11-C12-O13 3°; C1 on C2 equatorial; N5 on C4 equatorial; C10 on C9 axial | 0.192 |

C[C@@H]1C[C@@H](NNC(N)=O)C[C@@H]1CC(O)O:

| conformer | shape | energy above the lowest (eV) |
| --- | --- | --- |
| 1 | C3-C4-N5-N6 -173°; C4-N5-N6-C7 -105°; N5-N6-C7-N8 -14°; N6-C7-N8-H25 -14°; C10-C11-C12-C13 174° | 0.000 |
| 2 | C3-C4-N5-N6 -179°; C4-N5-N6-C7 97°; N5-N6-C7-N8 22°; N6-C7-N8-H25 -9°; C10-C11-C12-C13 77° | 0.065 |
| 3 | C3-C4-N5-N6 -69°; C4-N5-N6-C7 -90°; N5-N6-C7-N8 -170°; N6-C7-N8-H25 -30°; C10-C11-C12-C13 65° | 0.090 |
| 4 | C3-C4-N5-N6 -71°; C4-N5-N6-C7 105°; N5-N6-C7-N8 22°; N6-C7-N8-H25 -14°; C10-C11-C12-C13 61° | 0.104 |
| 5 | C3-C4-N5-N6 54°; C4-N5-N6-C7 -105°; N5-N6-C7-N8 -167°; N6-C7-N8-H25 -167°; C10-C11-C12-C13 65° | 0.108 |

C[C@@H]1C[C@H](NNC(N)=O)C[C@H]1CC(O)O:

| conformer | shape | energy above the lowest (eV) |
| --- | --- | --- |
| 1 | C3-C4-N5-N6 170°; C4-N5-N6-C7 105°; N5-N6-C7-N8 12°; N6-C7-N8-H25 8°; C10-C11-C12-C13 -63° | 0.000 |
| 2 | C3-C4-N5-N6 59°; C4-N5-N6-C7 94°; N5-N6-C7-N8 16°; N6-C7-N8-H25 163°; C10-C11-C12-C13 -63° | 0.068 |
| 3 | C3-C4-N5-N6 58°; C4-N5-N6-C7 95°; N5-N6-C7-N8 16°; N6-C7-N8-H25 163°; C10-C11-C12-C13 -63° | 0.120 |
| 4 | C3-C4-N5-N6 172°; C4-N5-N6-C7 -92°; N5-N6-C7-N8 -169°; N6-C7-N8-H25 -167°; C10-C11-C12-C13 179° | 0.138 |
| 5 | C3-C4-N5-N6 -55°; C4-N5-N6-C7 105°; N5-N6-C7-N8 167°; N6-C7-N8-H25 167°; C10-C11-C12-C13 -74° | 0.168 |